Computed proton affinities (isolated molecules, 298.15 K, ±0.02 eV)

**COP(OC)OCC=O**

ion formed: atom; proton affinity (eV)
CO[PH+](OC)OCC=O: P; 9.800
COP(OC)[OH+]CC=O: O; 8.634

**COP(OC)OCCC(=O)O**

CO[PH+](OC)OCCC(=O)O: P; 9.904
COP(OCCC(=O)O)[OH+]C: O; 9.219
COP(OC)OCCC(O)=[OH+]: O; 9.099
COP(OC)[OH+]CCC(=O)O: O; 8.968